Distorted molecules: calculated positions (nm), displacements from the relaxed shape (nm), forces (kJ/mol/nm, ±9) and work on the way back, half of force times distance (kJ/mol); atoms in the order of the SMILES, hydrogens last

**CP(C)[C@H]1C=CCCC1**

atom x y z dx dy dz Fx Fy Fz work
C1 -0.0128 -0.1238 -0.2494 0.0026 0.0016 -0.0018 -921 -691 898 2.6
P2 0.0406 -0.1316 -0.0722 0.0016 0.0045 0.0002 -1250 -929 351 3.1
C3 0.2166 -0.1475 -0.0927 -0.0037 -0.0010 0.0094 1181 -187 -3032 16.3
C4 0.0283 0.0441 -0.0195 0.0005 0.0000 0.0059 -1174 749 -4744 14.3
C5 -0.1223 0.0951 -0.0432 -0.0108 -0.0006 0.0027 7602 -2666 -3315 44.7
C6 -0.1936 0.1229 0.0526 0.0018 -0.0019 -0.0014 -3818 1962 5644 9.3
C7 -0.1551 0.1134 0.1968 0.0059 0.0057 -0.0022 -2022 -2016 327 12.1
C8 -0.0401 0.0171 0.2195 -0.0044 -0.0059 0.0019 2739 3718 606 16.4
C9 0.0720 0.0656 0.1159 -0.0011 0.0004 -0.0035 -75 -322 2491 4.4
H10 0.0038 -0.2185 -0.3012 -0.0061 0.0002 -0.0034 277 134 162 1.1
H11 0.0299 -0.0423 -0.3020 -0.0030 0.0006 -0.0015 545 748 -603 0.1
H12 -0.1218 -0.1118 -0.2475 0.0016 0.0011 0.0052 191 93 -50 -0.1
H13 0.2788 -0.1411 -0.0084 0.0043 -0.0009 -0.0006 447 -213 1363 -0.6
H14 0.2533 -0.0667 -0.1599 -0.0020 0.0007 0.0088 -177 -151 242 -1.2
H15 0.2424 -0.2403 -0.1523 -0.0011 0.0028 -0.0053 -387 707 918 1.2
H16 0.0979 0.0979 -0.1014 0.0029 0.0003 -0.0081 -1354 -624 1734 9.1
H17 -0.1463 0.1053 -0.1418 -0.0020 -0.0054 0.0062 -856 262 -2295 7.0
H18 -0.2892 0.1635 0.0344 0.0043 -0.0009 0.0043 -1118 374 -96 2.8
H19 -0.1532 0.2126 0.2396 -0.0063 0.0061 -0.0045 713 182 270 2.3
H20 -0.2423 0.0650 0.2459 0.0031 0.0026 -0.0056 157 432 -83 -1.0
H21 0.0024 0.0338 0.3239 0.0019 0.0024 0.0037 -527 -405 -1169 3.1
H22 -0.0597 -0.0849 0.2055 0.0004 -0.0030 0.0052 -644 -1218 -298 -0.9
H23 0.0892 0.1732 0.1249 -0.0063 0.0019 -0.0090 113 -102 583 3.1
H24 0.1632 0.0104 0.1360 -0.0022 0.0000 -0.0031 358 162 98 0.5

Sum of the work: 149.6 kJ/mol. Energy above the relaxed shape: 148.0 kJ/mol

**C=C(C)[C@H]1C(=O)NC(=O)[C@@H]1OC**

atom x y z dx dy dz Fx Fy Fz work
C1 -0.0674 -0.2029 0.0902 0.0000 0.0000 0.0000 -7 18 6 0.0
C2 -0.1073 -0.1329 -0.0162 0.0000 0.0000 0.0000 -2 -29 16 0.0
C3 -0.2199 -0.1770 -0.1045 0.0000 0.0000 0.0000 -9 -4 -2 0.0
C4 -0.0466 0.0007 -0.0533 0.0000 0.0000 0.0000 53 -59 -12 0.0
C5 -0.1361 0.1096 0.0056 0.0000 0.0000 0.0000 -8 22 28 0.0
O6 -0.2473 0.1405 -0.0283 0.0000 0.0000 0.0000 33 -9 6 0.0
N7 -0.0672 0.1650 0.1126 0.0000 0.0000 0.0000 -21 -38 -52 0.0
C8 0.0617 0.1181 0.1275 0.0000 0.0000 0.0000 89 -65 16 0.0
O9 0.1371 0.1467 0.2171 0.0000 0.0000 0.0000 5 17 20 0.0
C10 0.0908 0.0309 0.0048 0.0000 0.0000 0.0000 1194 -1774 482 0.0
O11 0.1613 0.1079 -0.0901 0.0000 0.0000 0.0000 -29 -124 111 0.0
C12 0.2972 0.1295 -0.0550 0.0000 0.0000 0.0000 31 33 -15 0.0
H13 0.0123 -0.1701 0.1555 0.0000 0.0000 0.0000 -6 -4 -1 0.0
H14 -0.1154 -0.2964 0.1153 0.0000 0.0000 0.0000 -12 -14 -3 0.0
H15 -0.2974 -0.1004 -0.1078 0.0000 0.0000 0.0000 -10 9 -4 0.0
H16 -0.2636 -0.2701 -0.0690 0.0000 0.0000 0.0000 5 -1 3 0.0
H17 -0.1846 -0.1916 -0.2067 0.0000 0.0000 0.0000 5 -1 -7 0.0
H18 -0.0441 0.0119 -0.1617 0.0000 0.0000 0.0000 4 0 4 0.0
H19 -0.1085 0.2331 0.1742 0.0000 0.0000 0.0000 0 11 13 0.0
H20 0.1535 -0.0668 0.0355 0.0057 -0.0089 0.0028 -1283 2033 -621 13.6
H21 0.3065 0.1877 0.0366 0.0000 0.0000 0.0000 -8 -7 1 0.0
H22 0.3487 0.0340 -0.0419 0.0000 0.0000 0.0000 -14 -8 1 0.0
H23 0.3417 0.1837 -0.1379 0.0000 0.0000 0.0000 -11 -5 9 0.0

Sum of the work: 13.6 kJ/mol. Energy above the relaxed shape: 15.0 kJ/mol

**C[Si](C)(C)/C=C\C(=O)OC[C@H]1CO1**

atom x y z dx dy dz Fx Fy Fz work
C1 -0.0568 0.1656 0.1475 0.0012 -0.0063 -0.0041 17 557 3395 8.7
Si2 -0.0560 0.2113 -0.0351 0.0005 0.0008 -0.0043 850 350 1239 2.3
C3 -0.2065 0.1556 -0.1170 0.0043 0.0034 0.0005 -1986 -1024 -565 6.2
C4 -0.0516 0.4011 -0.0516 -0.0082 0.0049 -0.0004 5948 -3423 5188 33.8
C5 0.0962 0.1422 -0.1172 -0.0031 -0.0026 -0.0020 2201 -1018 -832 1.3
C6 0.1536 0.0160 -0.1311 0.0086 -0.0036 -0.0018 -4301 1460 445 21.5
C7 0.0568 -0.1120 -0.0791 -0.0160 -0.0145 -0.0037 21483 2173 -13704 162.3
O8 -0.0206 -0.0913 -0.0145 0.0130 0.0028 0.0036 -19208 2755 14007 95.8
O9 0.1429 -0.2096 -0.0960 0.0015 0.0013 0.0029 363 -2930 215 1.3
C10 0.0910 -0.3323 -0.0441 0.0091 -0.0008 0.0047 -3270 -1406 -5287 26.7
C11 0.1326 -0.3618 0.0879 0.0148 -0.0101 -0.0075 -1729 793 4472 33.6
C12 0.0201 -0.3345 0.1807 -0.0014 -0.0113 -0.0207 1279 5178 6975 102.3
O13 0.0433 -0.4620 0.1747 -0.0034 -0.0042 0.0161 1497 -2698 -2989 20.9
H14 0.0398 0.2112 0.2130 0.0049 0.0071 0.0142 -2228 -1472 -1875 24.0
H15 -0.0759 0.0490 0.1766 -0.0047 -0.0165 0.0069 541 2934 -706 27.9
H16 -0.1437 0.2321 0.1980 -0.0039 0.0063 -0.0019 1489 -1585 -1026 6.9
H17 -0.3016 0.2029 -0.0706 -0.0034 0.0004 0.0054 1465 -383 -1143 5.7
H18 -0.2222 0.0438 -0.0995 0.0018 -0.0010 0.0069 320 1359 -602 2.5
H19 -0.1872 0.1795 -0.2281 0.0193 0.0037 -0.0041 -941 -440 1480 12.9
H20 0.0512 0.4399 0.0070 0.0049 0.0047 0.0100 -2591 -873 -1405 15.4
H21 -0.1299 0.4376 -0.0046 -0.0005 -0.0086 0.0018 -3590 1998 1945 5.9
H22 -0.0412 0.4248 -0.1442 -0.0014 0.0002 0.0123 372 1781 -5683 35.0
H23 0.1614 0.2248 -0.1563 -0.0015 0.0038 0.0037 -358 -680 371 0.3
H24 0.2479 0.0017 -0.1765 0.0103 0.0044 0.0041 743 -347 -396 -2.3
H25 -0.0328 -0.3155 -0.0702 -0.0066 0.0127 -0.0094 3097 -1252 1549 25.5
H26 0.1231 -0.4109 -0.1142 -0.0007 0.0002 -0.0044 -67 345 -68 -0.2
H27 0.2356 -0.3407 0.1265 0.0119 0.0072 0.0082 -1137 -663 -556 11.4
H28 -0.0774 -0.2808 0.1839 -0.0021 0.0029 0.0099 464 -845 -1552 9.4
H29 0.0612 -0.2928 0.3002 0.0039 0.0073 -0.0006 -720 -647 -2891 2.9

Sum of the work: 700.1 kJ/mol. Energy above the relaxed shape: 750.9 kJ/mol

**O=CC(=O)C(=O)O**

atom x y z dx dy dz Fx Fy Fz work
O1 0.1782 0.0844 0.0638 -0.0016 0.0000 -0.0031 738 2813 1408 2.8
C2 0.1621 -0.0214 0.0164 0.0022 0.0017 -0.0003 -1319 -1538 -1068 2.6
C3 0.0245 -0.0601 -0.0278 0.0033 0.0047 0.0015 -835 -4260 -2663 13.4
O4 0.0065 -0.1631 -0.1035 0.0013 -0.0016 -0.0042 619 3873 2776 8.5
C5 -0.0925 0.0200 0.0257 0.0025 0.0007 0.0037 607 -309 -2363 3.7
O6 -0.1275 0.0130 0.1379 -0.0003 -0.0045 0.0005 -542 178 1413 0.0
O7 -0.1508 0.0875 -0.0758 0.0040 -0.0008 -0.0006 -568 281 1279 1.6
H8 0.2387 -0.0915 -0.0051 -0.0002 0.0052 -0.0005 970 -903 -214 2.4
H9 -0.2259 0.1331 -0.0319 0.0022 -0.0037 0.0029 330 -135 -567 0.2

Sum of the work: 35.2 kJ/mol. Energy above the relaxed shape: 37.1 kJ/mol

**C/C(C#N)=C/C(C)C**

atom x y z dx dy dz Fx Fy Fz work
C1 0.0063 0.0352 0.2832 -0.0020 -0.0018 -0.0007 3298 125 615 3.6
C2 0.0533 0.0066 0.1448 0.0021 -0.0110 0.0036 -1117 1173 -4318 15.4
C3 0.1957 0.0119 0.1169 0.0027 0.0000 -0.0014 501 -733 499 -0.3
N4 0.3119 0.0042 0.1053 0.0040 -0.0036 0.0016 -999 276 -49 2.5
C5 -0.0338 0.0061 0.0290 -0.0004 0.0003 -0.0090 4976 -566 3647 17.5
C6 0.0040 -0.0172 -0.1140 0.0007 -0.0037 -0.0083 2532 2243 3144 16.3
C7 -0.0479 -0.1408 -0.1557 0.0049 0.0056 0.0006 -2073 -3727 -1031 15.8
C8 -0.0461 0.0964 -0.1880 0.0039 -0.0063 0.0013 -1936 3000 322 13.0
H9 0.0395 -0.0493 0.3451 -0.0061 -0.0055 -0.0016 56 377 167 1.3
H10 0.0530 0.1315 0.3260 0.0051 0.0011 0.0023 -953 -1409 -666 4.0
H11 -0.0957 0.0310 0.2831 0.0044 -0.0084 -0.0072 -2584 454 219 8.4
H12 -0.1302 0.0114 0.0602 0.0095 0.0007 0.0002 -3046 167 226 14.4
H13 0.1143 -0.0149 -0.1152 0.0021 0.0010 -0.0012 -218 -221 -188 0.2
H14 -0.1580 -0.1452 -0.1487 0.0036 0.0024 -0.0008 285 124 112 -0.6
H15 -0.0107 -0.2276 -0.1016 0.0025 0.0027 -0.0023 114 91 238 0.0
H16 -0.0272 -0.1605 -0.2581 -0.0001 0.0004 0.0031 262 -112 -1002 1.6
H17 -0.1560 0.1065 -0.1766 0.0026 -0.0026 0.0042 421 -114 37 -0.8
H18 -0.0303 0.0955 -0.2895 -0.0050 0.0072 0.0049 468 -621 -2451 9.4
H19 -0.0053 0.1954 -0.1611 0.0023 -0.0022 -0.0044 14 -525 478 0.5

Sum of the work: 122.3 kJ/mol. Energy above the relaxed shape: 121.8 kJ/mol